Calculated conformers (gas phase, atoms numbered as in the SMILES, hydrogens last, ±0.004 eV):

C/C(F)=C/c1ccco1:

| conformer | shape | energy above the lowest (eV) |
| --- | --- | --- |
| 1 | C2-C4-C5-C6 0° | 0.000 |
| 2 | C2-C4-C5-C6 180° | 0.072 |

C/C(F)=C\c1ccco1:

| conformer | shape | energy above the lowest (eV) |
| --- | --- | --- |
| 1 | C2-C4-C5-C6 -28° | 0.000 |
| 2 | C2-C4-C5-C6 -180° | 0.012 |

C/C(N)=C/[C@H]1CO1:

| conformer | shape | energy above the lowest (eV) |
| --- | --- | --- |
| 1 | C1-C2-N3-H11 160°; C2-C4-C5-C6 -51°; hydrogen bond N3-H···O7 2.05 Å | 0.000 |
| 2 | C1-C2-N3-H11 -161°; C2-C4-C5-C6 -91°; hydrogen bond N3-H···O7 2.04 Å | 0.028 |
| 3 | C1-C2-N3-H11 165°; C2-C4-C5-C6 66° | 0.115 |

C/C(N)=C\CC(=O)O:

| conformer | shape | energy above the lowest (eV) |
| --- | --- | --- |
| 1 | C1-C2-N3-H12 35°; C2-C4-C5-C6 86°; C4-C5-C6-O7 -105°; C5-C6-O8-H17 -177° | 0.000 |
| 2 | C1-C2-N3-H12 40°; C2-C4-C5-C6 -131°; C4-C5-C6-O7 -8°; C5-C6-O8-H17 178° | 0.004 |
| 3 | C1-C2-N3-H12 40°; C2-C4-C5-C6 129°; C4-C5-C6-O7 14°; C5-C6-O8-H17 -178° | 0.014 |
| 4 | C1-C2-N3-H12 -163°; C2-C4-C5-C6 77°; C4-C5-C6-O7 -18°; C5-C6-O8-H17 177° | 0.014 |

C/C(N)=C/CN:

| conformer | shape | energy above the lowest (eV) |
| --- | --- | --- |
| 1 | C1-C2-N3-H10 -24°; C2-C4-C5-N6 -54°; C4-C5-N6-H15 -60°; hydrogen bond N3-H···N6 2.15 Å | 0.000 |
| 2 | C1-C2-N3-H10 178°; C2-C4-C5-N6 -46°; C4-C5-N6-H15 -173°; hydrogen bond N3-H···N6 2.18 Å | 0.060 |
| 3 | C1-C2-N3-H10 161°; C2-C4-C5-N6 -80°; C4-C5-N6-H15 52° | 0.104 |
| 4 | C1-C2-N3-H10 166°; C2-C4-C5-N6 139°; C4-C5-N6-H15 -62° | 0.119 |

C/C(N)=C/CO:

| conformer | shape | energy above the lowest (eV) |
| --- | --- | --- |
| 1 | C1-C2-N3-H10 -22°; C2-C4-C5-O6 -56°; C4-C5-O6-H15 -49°; hydrogen bond N3-H···O6 2.20 Å | 0.000 |
| 2 | C1-C2-N3-H10 22°; C2-C4-C5-O6 57°; C4-C5-O6-H15 -179°; hydrogen bond N3-H···O6 2.17 Å | 0.062 |
| 3 | C1-C2-N3-H10 165°; C2-C4-C5-O6 117°; C4-C5-O6-H15 -41° | 0.089 |
| 4 | C1-C2-N3-H10 -33°; C2-C4-C5-O6 -119°; C4-C5-O6-H15 -168° | 0.144 |